Calculated bonds broken and formed (isolated molecules, 298.15 K, bond dissociation enthalpies in kJ/mol, ±1.9 kJ/mol)

CC(=N)C(C)C + chlorine (ClCl) -> CC(=N)C(C)CCl + hydrogen chloride (Cl): ΔH -123.6 kJ/mol
  broken: C-H in CC(=N)C(C)C 424.3, Cl-Cl in chlorine (ClCl) 242.0
  formed: C-Cl in CC(=N)C(C)CCl 358.8, H-Cl in hydrogen chloride (Cl) 431.1

CC(=N)C(N)=O + chloromethane (CCl) -> acetamide (CC(N)=O) + CC(=N)Cl: ΔH -16.4 kJ/mol
  broken: C-C in CC(=N)C(N)=O 363.7, C-Cl in chloromethane (CCl) 349.7
  formed: C-C in acetamide (CC(N)=O) 366.9, C-Cl in CC(=N)Cl 362.9

CC(=N)C1CC1 + water (O) -> N=C(CO)C1CC1 + hydrogen ([H][H]): ΔH 85.6 kJ/mol
  broken: C-H in CC(=N)C1CC1 387.9, O-H in water (O) 496.4
  formed: C-O in N=C(CO)C1CC1 363.3, H-H in hydrogen ([H][H]) 435.4

CC(=N)CC#N + methane (C) -> CCC(C)=N + hydrogen cyanide (C#N): ΔH 33.7 kJ/mol
  broken: C-C in CC(=N)CC#N 464.4, C-H in methane (C) 438.0
  formed: C-C in CCC(C)=N 340.4, C-H in hydrogen cyanide (C#N) 528.3